Calculated reaction enthalpies from bond strengths (gas phase, 298.15 K, bond dissociation enthalpies in kcal/mol, ±0.5 kcal/mol)

C=CCOC(Cl)C=C + N → C=CC(N)OC(Cl)C=C + [H][H]; broken C-H in C=CCOC(Cl)C=C 82.9, N-H in N 107.2; formed C-N in C=CC(N)OC(Cl)C=C 75.7, H-H in [H][H] 104.1; ΔH 190.1 - 179.8 = 10.3 kcal/mol

O=[N+]([O-])C=CCCl + N → NCl + CC=C[N+](=O)[O-]; broken Cl-C in O=[N+]([O-])C=CCCl 66.7, N-H in N 107.2; formed Cl-N in NCl 61.3, C-H in CC=C[N+](=O)[O-] 86.9; ΔH 173.9 - 148.2 = 25.7 kcal/mol